# Reaction energies, computed (gas phase, 298.15 K, machine-learned potential, ±0.8 kcal/mol)

reaction	ΔH (kcal/mol)
CN(C)C(=O)CCc1ccccc1 + methane, C = CC(=O)N(C)C + ethylbenzene, CCc1ccccc1	3.9
CN(C)C(=O)CCc1ccccc1 + nitric acid, O[N+](=O)[O-] = CN(C)C(=O)CCc1ccccc1[N+](=O)[O-] + water, O	-28.3
CN(C)c1nc(-c2ccccc2)cs1 + nitric acid, O[N+](=O)[O-] = CN(C)c1nc(-c2ccccc2[N+](=O)[O-])cs1 + water, O	-26.4
CN(C)c1nc(-c2ccccc2)cs1 + nitric acid, O[N+](=O)[O-] = CN(C)c1nc(-c2cccc([N+](=O)[O-])c2)cs1 + water, O	-31.3
CS(=O)(=O)c1csc(C(N)=O)n1 + chlorine, ClCl = NC(=O)c1nc(S(=O)(=O)CCl)cs1 + hydrogen chloride, Cl	-22.9
CS(=O)(=O)c1csc(C(N)=O)n1 + nitric acid, O[N+](=O)[O-] = CS(=O)(=O)c1nc(C(N)=O)sc1[N+](=O)[O-] + water, O	-15.0
NCc1cccc(NC(=O)CCO)c1 = NCc1cccc(NC(=O)CC=O)c1 + hydrogen, [H][H]	19.4
NCc1cccc(NC(=O)CCO)c1 + nitric acid, O[N+](=O)[O-] = NCc1cc(NC(=O)CCO)cc([N+](=O)[O-])c1 + water, O	-30.1
C=CC1CCCC1N(C)C + 1,3-butadiene, C=CC=C = CN(C)C1CCCC1C1CC=CCC1	-37.7
C=CC1CCCC1N(C)C + methane, C = ethylene, C=C + CC1CCCC1N(C)C	5.1
CCc1cccc(C=CCNC(C)=O)c1 + hydrogen, [H][H] = CCc1cccc(CCCNC(C)=O)c1	-28.3
CCc1cccc(C=CCNC(C)=O)c1 + nitric acid, O[N+](=O)[O-] = CCc1cc(C=CCNC(C)=O)cc([N+](=O)[O-])c1 + water, O	-31.0
CC(=O)NC(=N)Cc1cccs1 + chlorine, ClCl = CC(=O)NC(=N)C(Cl)c1cccs1 + hydrogen chloride, Cl	-26.6
CC(=O)NC(=N)Cc1cccs1 + nitric acid, O[N+](=O)[O-] = CC(=O)NC(=N)Cc1cc([N+](=O)[O-])cs1 + water, O	-28.4
CC(=O)c1cccc(C(=O)NCC(C)(C)C)c1 + water, O = CC(C)(C)CNC(=O)c1cccc(C(C)(O)O)c1	-2.4
CC(=O)c1cccc(C(=O)NCC(C)(C)C)c1 + water, O = CC(=O)c1cccc(C(=O)O)c1 + CC(C)(C)CN	7.0